# Calculated bonds broken and formed (gas phase, 298.15 K, bond dissociation enthalpies in kcal/mol, ±0.5 kcal/mol)

c1cc2n[nH]nc2nn1 + chlorine (ClCl) -> Clc1cc2n[nH]nc2nn1 + hydrogen chloride (Cl); broken C-H in c1cc2n[nH]nc2nn1 111.2, Cl-Cl in chlorine (ClCl) 57.8; formed C-Cl in Clc1cc2n[nH]nc2nn1 93.7, H-Cl in hydrogen chloride (Cl) 103.0; ΔH 169.0 - 196.7 = -27.7 kcal/mol